**Electron affinities of radicals, calculated (gas phase, 298.15 K, ±0.6 kcal/mol)**

radical: anion | electron affinity (kcal/mol)
COC(=O)C1=C[N]c2cc(N(C)C)ccc21: COC(=O)c1c[n-]c2cc(N(C)C)ccc12 | 61.7
[CH2]C(=O)c1cnc(-c2ccccc2)nc1: [CH2-]C(=O)c1cnc(-c2ccccc2)nc1 | 58.1
[CH2]S(=O)(=O)Cc1cccc(F)c1: [CH2-]S(=O)(=O)Cc1cccc(F)c1 | 57.4
CS(=O)(=O)[CH]c1cccc(F)c1: CS(=O)(=O)[CH-]c1cccc(F)c1 | 57.8